Computed reaction enthalpies from bond strengths (gas phase, 298.15 K, bond dissociation enthalpies in kJ/mol, ±2 kJ/mol)

COC(=O)CCCOS(=O)(=O)O + Cl (hydrogen chloride) -> COC(=O)CC(Cl)COS(=O)(=O)O + [H][H] (hydrogen); broken C-H in COC(=O)CCCOS(=O)(=O)O 423.6, Cl-H in Cl (hydrogen chloride) 431.1; formed C-Cl in COC(=O)CC(Cl)COS(=O)(=O)O 325.1, H-H in [H][H] (hydrogen) 435.4; ΔH 854.7 - 760.5 = 94.2 kJ/mol